Enthalpies of isomers of C8H10O3, computed (isolated molecules, 298.15 K, ±0.2 kcal/mol)

| isomer | enthalpy above the lowest of these (kcal/mol) |
| --- | --- |
| C=C[C@@H]1C[C@@H](C(C)=O)C(=O)O1 | 0.0 |
| C=C[C@@H]1C[C@H](C(C)=O)C(=O)O1 | 0.5 |